**Conformers, calculated (gas phase, atoms numbered as in the SMILES, hydrogens last, ±0.1 kcal/mol)**

**C=C(C)NC(=O)NC#CC**

conformer	shape	energy above the lowest (kcal/mol)
1	C1-C2-N4-C5 0°; C2-N4-C5-O6 0°; N4-C5-N7-C8 0°	0.00
2	C1-C2-N4-C5 -180°; C2-N4-C5-O6 0°; N4-C5-N7-C8 0°	0.58
3	C1-C2-N4-C5 -29°; C2-N4-C5-O6 172°; N4-C5-N7-C8 -177°	4.53
4	C1-C2-N4-C5 3°; C2-N4-C5-O6 0°; N4-C5-N7-C8 178°	5.03
5	C1-C2-N4-C5 -154°; C2-N4-C5-O6 0°; N4-C5-N7-C8 179°	5.31

**C=C(C)NC(=O)NC#N**

conformer	shape	energy above the lowest (kcal/mol)
1	C1-C2-N4-C5 0°; C2-N4-C5-O6 0°; N4-C5-N7-C8 -1°	0.00
2	C1-C2-N4-C5 -38°; C2-N4-C5-O6 176°; N4-C5-N7-C8 -176°	4.07
3	C1-C2-N4-C5 0°; C2-N4-C5-O6 0°; N4-C5-N7-C8 180°	4.70
4	C1-C2-N4-C5 37°; C2-N4-C5-O6 -153°; N4-C5-N7-C8 30°	4.83
5	C1-C2-N4-C5 180°; C2-N4-C5-O6 0°; N4-C5-N7-C8 -179°	5.21

**C=C(C)NC(=O)NC(N)=O**

conformer	shape	energy above the lowest (kcal/mol)
1	C1-C2-N4-C5 1°; C2-N4-C5-O6 0°; N4-C5-N7-C8 2°; C5-N7-C8-N9 178°; N7-C8-N9-H18 24°; hydrogen bond N4-H···O10 1.85 Å	0.00
2	C1-C2-N4-C5 37°; C2-N4-C5-O6 -176°; N4-C5-N7-C8 -180°; C5-N7-C8-N9 3°; N7-C8-N9-H18 -179°; hydrogen bond N9-H···O6 1.92 Å	0.88
3	C1-C2-N4-C5 178°; C2-N4-C5-O6 0°; N4-C5-N7-C8 -1°; C5-N7-C8-N9 -179°; N7-C8-N9-H18 -169°; hydrogen bond N4-H···O10 1.85 Å	0.97
4	C1-C2-N4-C5 2°; C2-N4-C5-O6 0°; N4-C5-N7-C8 -178°; C5-N7-C8-N9 -2°; N7-C8-N9-H18 2°; hydrogen bond N9-H···O6 1.92 Å	1.16
5	C1-C2-N4-C5 151°; C2-N4-C5-O6 179°; N4-C5-N7-C8 177°; C5-N7-C8-N9 -1°; N7-C8-N9-H18 179°; hydrogen bond N9-H···O6 1.91 Å	3.62

**C=C(C)NC(=O)NCC#N**

conformer	shape	energy above the lowest (kcal/mol)
1	C1-C2-N4-C5 -32°; C2-N4-C5-O6 177°; N4-C5-N7-C8 -166°; C5-N7-C8-C9 81°	0.00
2	C1-C2-N4-C5 -28°; C2-N4-C5-O6 175°; N4-C5-N7-C8 -169°; C5-N7-C8-C9 -169°	0.38
3	C1-C2-N4-C5 -2°; C2-N4-C5-O6 -1°; N4-C5-N7-C8 -169°; C5-N7-C8-C9 81°	0.71
4	C1-C2-N4-C5 3°; C2-N4-C5-O6 2°; N4-C5-N7-C8 172°; C5-N7-C8-C9 178°	1.07
5	C1-C2-N4-C5 155°; C2-N4-C5-O6 0°; N4-C5-N7-C8 -173°; C5-N7-C8-C9 -167°	1.38